**Tautomers (calculated, gas phase, 298.15 K, from a machine-learned potential, ±1.9 kJ/mol)**

tautomer A: tautomer B | ΔH (A to B) (kJ/mol) | ΔG (A to B) (kJ/mol)
CC(C)(CC1CC1)C(=N)O: CC(C)(CC1CC1)C(N)=O | -47 | -49
NCC1=CC(C(=O)O)N=N1: NCc1cc(C(=O)O)[nH]n1 | -132 | -132
NCc1cc(C(=O)O)n[nH]1: NCc1cc(C(=O)O)[nH]n1 | 3 | 1
NCC1=CC(=C(O)O)N=N1: NCc1cc(C(=O)O)[nH]n1 | -132 | -134
C=Cc1ccc(C(=N)O)o1: C=Cc1ccc(C(N)=O)o1 | -49 | -52